Electron affinities of radicals, calculated (gas phase, 298.15 K, ±2 kJ/mol)

radical: anion; electron affinity (kJ/mol)
COC(=O)N1CC[C](C(C)=O)CC1: COC(=O)N1CC[C-](C(C)=O)CC1; 172.7
[CH2]C(=O)C1CCN(C(=O)OC)CC1: [CH2-]C(=O)C1CCN(C(=O)OC)CC1; 208.9